Distorted molecules, calculated positions (bohr) and forces (hartree/bohr, ±0.00018). Atoms in the order of the SMILES, hydrogens last

# CCC[C@H](CO)c1ccc(N)cc1

Energy above the relaxed shape: 0.2083 hartree

atom,x (bohr),y (bohr),z (bohr),Fx (hartree/bohr),Fy (hartree/bohr),Fz (hartree/bohr)
C1,-1.632,4.959,-5.185,0.0322,-0.0292,0.0218
C2,-1.912,2.840,-3.325,0.0060,-0.1349,-0.1093
C3,-1.931,3.341,-0.712,-0.0057,-0.0031,0.0739
C4,-2.566,0.770,1.264,0.2178,0.1124,-0.0254
C5,-2.553,1.968,3.686,-0.0390,-0.0579,0.0644
O6,-3.292,-0.039,5.662,0.0142,0.0185,-0.0229
C7,-0.242,-0.952,0.961,-0.0926,0.1028,0.0164
C8,-0.673,-3.227,0.446,0.0269,-0.1731,-0.0447
C9,1.468,-4.853,0.270,-0.0636,-0.1106,-0.0231
C10,3.907,-4.317,0.789,0.0604,-0.0116,-0.0241
N11,6.072,-6.030,0.532,-0.1071,0.0128,0.0337
C12,4.433,-1.759,1.104,-0.0994,-0.0243,0.0019
C13,2.136,-0.345,1.196,0.1526,0.1279,0.0524
H14,0.055,5.913,-4.698,0.0162,0.0190,0.0013
H15,-3.165,5.986,-4.853,-0.0616,0.0631,0.0131
H16,-1.681,4.638,-7.143,0.0052,-0.0214,-0.0233
H17,-0.359,1.351,-3.814,-0.0132,0.0253,0.0130
H18,-3.562,1.392,-4.002,0.0219,0.0410,0.0191
H19,-0.018,4.127,-0.192,-0.0254,-0.0014,0.0041
H20,-3.518,4.648,-0.438,0.0084,0.0060,0.0143
H21,-4.167,0.322,0.730,-0.1517,-0.0671,-0.0517
H22,-4.152,3.101,3.874,-0.0159,0.0346,0.0039
H23,-0.825,2.655,4.335,0.0252,0.0218,0.0031
H24,-2.072,-1.341,5.320,-0.0012,-0.0050,0.0060
H25,-2.389,-4.050,-0.140,-0.0217,-0.0039,0.0016
H26,0.945,-7.114,-0.343,0.0173,0.0658,0.0186
H27,5.528,-7.667,-0.250,0.0224,0.0001,-0.0082
H28,7.523,-4.959,0.375,0.0492,0.0032,-0.0189
H29,6.257,-1.294,1.545,0.0378,0.0312,0.0084
H30,2.624,1.763,1.864,-0.0156,-0.0421,-0.0191

# C=CO[C@H](/C=C/C(C)C)c1ccc(F)cc1

Energy above the relaxed shape: 0.0141 hartree

atom,x (bohr),y (bohr),z (bohr),Fx (hartree/bohr),Fy (hartree/bohr),Fz (hartree/bohr)
C1,-4.546,-5.555,-2.935,0.0001,0.0006,0.0003
C2,-5.567,-3.317,-2.384,0.0004,-0.0003,0.0001
O3,-4.552,-1.395,-1.023,-0.0002,-0.0003,-0.0002
C4,-2.134,-1.829,0.103,0.0002,-0.0001,0.0000
C5,-1.878,0.157,2.116,0.0000,-0.0004,-0.0002
C6,0.075,1.718,2.399,0.0002,0.0002,0.0002
C7,0.286,3.655,4.453,0.0000,0.0001,0.0004
C8,0.454,6.303,3.319,-0.0002,0.0004,0.0004
C9,2.591,3.119,6.108,-0.0003,-0.0004,-0.0002
C10,-0.035,-1.792,-1.823,0.0010,0.0010,-0.0024
C11,-0.123,-0.139,-3.868,-0.0010,0.0003,0.0004
C12,1.845,-0.050,-5.603,0.0006,-0.0001,-0.0003
C13,3.900,-1.627,-5.246,0.0003,-0.0005,0.0004
F14,5.809,-1.551,-6.917,0.0001,0.0002,-0.0003
C15,4.052,-3.288,-3.235,-0.0012,0.0020,-0.0017
C16,2.055,-3.359,-1.527,-0.0048,0.0796,-0.0966
H17,-5.656,-6.871,-4.022,-0.0002,-0.0002,-0.0002
H18,-2.663,-6.105,-2.390,-0.0001,0.0000,0.0000
H19,-7.440,-2.806,-3.018,-0.0001,0.0001,0.0000
H20,-2.181,-3.693,1.007,-0.0002,0.0001,-0.0001
H21,-3.458,0.247,3.418,-0.0003,0.0000,0.0003
H22,1.649,1.622,1.084,0.0002,0.0000,-0.0002
H23,-1.412,3.540,5.624,0.0002,0.0001,-0.0001
H24,2.119,6.464,2.113,0.0001,0.0000,-0.0001
H25,0.608,7.723,4.806,0.0000,-0.0003,-0.0004
H26,-1.205,6.730,2.178,0.0000,0.0000,0.0000
H27,4.316,3.188,4.980,0.0000,0.0000,0.0000
H28,2.755,4.525,7.604,0.0001,0.0002,0.0001
H29,2.469,1.256,6.975,0.0000,0.0002,-0.0001
H30,-1.751,1.070,-4.106,-0.0001,0.0003,-0.0002
H31,1.806,1.208,-7.209,-0.0001,0.0001,0.0000
H32,5.684,-4.494,-3.036,0.0003,-0.0003,0.0002
H33,2.121,-4.498,-0.135,0.0050,-0.0823,0.1003

# C=C(C)C[C@H](N=O)C(F)(F)F

Energy above the relaxed shape: 0.0110 hartree

atom,x (bohr),y (bohr),z (bohr),Fx (hartree/bohr),Fy (hartree/bohr),Fz (hartree/bohr)
C1,2.162,1.966,-2.543,-0.0111,-0.0008,0.0039
C2,-0.127,0.968,-2.236,0.0001,0.0034,-0.0447
C3,-1.969,0.959,-4.476,-0.0075,0.0077,0.0347
C4,-1.047,-0.281,0.050,-0.0149,-0.0141,0.0247
C5,0.857,-0.511,2.245,-0.0465,-0.0384,-0.0178
N6,2.666,-2.534,1.556,-0.0168,-0.0160,0.0005
O7,4.820,-1.909,1.663,0.0210,0.0085,0.0011
C8,-0.539,-1.286,4.637,0.0143,-0.0335,0.0089
F9,-2.102,0.462,5.411,-0.0072,0.0170,0.0044
F10,1.126,-1.794,6.498,0.0016,0.0112,-0.0019
F11,-1.881,-3.440,4.448,0.0003,0.0058,-0.0131
H12,2.717,2.918,-4.232,0.0008,0.0014,-0.0091
H13,3.486,1.917,-1.059,0.0162,0.0017,0.0140
H14,-1.237,1.908,-6.084,0.0102,0.0061,-0.0130
H15,-2.545,-0.928,-4.974,-0.0003,-0.0087,-0.0018
H16,-3.683,1.980,-3.906,0.0006,-0.0029,-0.0018
H17,-2.734,0.745,0.740,0.0066,-0.0035,-0.0015
H18,-1.737,-2.210,-0.377,0.0037,0.0079,-0.0001
H19,1.751,1.160,2.580,0.0288,0.0470,0.0126

# CCC[C@H](Cl)CC#N

Energy above the relaxed shape: 0.0389 hartree

atom,x (bohr),y (bohr),z (bohr),Fx (hartree/bohr),Fy (hartree/bohr),Fz (hartree/bohr)
C1,-1.213,3.258,3.700,0.0499,0.0060,-0.0105
C2,-1.966,1.139,2.088,0.0226,-0.0007,-0.0561
C3,0.211,0.110,0.501,0.0561,0.0514,0.0464
C4,-0.398,-1.792,-1.307,0.0290,-0.0769,-0.0105
Cl5,-1.436,-4.707,0.465,0.0044,0.0142,-0.0112
C6,1.928,-2.713,-2.921,-0.0681,-0.0331,-0.0504
C7,2.726,-0.809,-4.661,0.0247,0.0690,-0.0265
N8,3.334,0.978,-5.855,-0.0144,-0.0432,0.0226
H9,0.327,2.671,4.979,-0.0117,0.0014,0.0016
H10,-0.337,4.764,2.574,-0.0064,-0.0003,0.0009
H11,-2.761,3.966,4.648,-0.0288,0.0183,0.0269
H12,-2.717,-0.361,3.022,-0.0224,-0.0419,0.0371
H13,-3.347,1.557,0.651,-0.0130,0.0147,-0.0014
H14,1.040,1.769,-0.530,-0.0065,-0.0114,0.0025
H15,1.914,-0.487,1.802,-0.0330,0.0041,-0.0233
H16,-1.909,-1.492,-2.551,-0.0231,0.0125,-0.0134
H17,1.281,-4.356,-4.349,0.0106,0.0292,0.0403
H18,3.397,-3.391,-1.831,0.0300,-0.0130,0.0250

# Cc1ccc(-c2ccc(C3CC3)cc2)cc1

Energy above the relaxed shape: 0.0147 hartree

atom,x (bohr),y (bohr),z (bohr),Fx (hartree/bohr),Fy (hartree/bohr),Fz (hartree/bohr)
C1,7.711,-6.556,-4.435,-0.0297,-0.0247,-0.0100
C2,5.607,-4.924,-3.383,0.0170,-0.0120,-0.0055
C3,3.455,-5.959,-2.358,-0.0126,-0.0380,-0.0038
C4,1.534,-4.520,-1.363,-0.0058,0.0272,0.0099
C5,1.810,-1.865,-1.298,0.0073,-0.0005,-0.0016
C6,-0.177,-0.237,-0.198,-0.0145,-0.0009,-0.0073
C7,-2.740,-0.830,-0.620,0.0089,0.0229,0.0294
C8,-4.615,0.636,0.554,0.0164,0.0185,-0.0105
C9,-4.039,2.870,1.895,-0.0078,-0.0227,0.0001
C10,-6.132,4.402,3.004,0.0178,0.0091,0.0103
C11,-5.784,5.676,5.629,-0.0065,-0.0185,-0.0185
C12,-5.770,7.212,3.316,-0.0159,0.0161,-0.0096
C13,-1.472,3.383,2.234,-0.0160,0.0500,0.0339
C14,0.369,1.955,1.224,0.0341,-0.0387,-0.0192
C15,4.037,-0.807,-2.319,-0.0237,0.0221,0.0122
C16,5.849,-2.339,-3.357,0.0228,0.0165,-0.0067
H17,6.964,-8.494,-4.914,0.0057,0.0202,0.0028
H18,8.499,-5.769,-6.142,0.0031,0.0038,-0.0042
H19,9.188,-6.898,-3.112,0.0127,0.0028,0.0126
H20,3.206,-8.033,-2.440,0.0031,0.0136,0.0026
H21,-0.150,-5.317,-0.490,0.0055,-0.0029,-0.0047
H22,-3.272,-2.422,-1.709,-0.0029,-0.0126,-0.0100
H23,-6.543,0.267,0.138,-0.0150,-0.0067,0.0003
H24,-8.015,3.763,2.575,-0.0017,-0.0010,-0.0010
H25,-7.398,5.648,6.823,-0.0094,0.0030,0.0067
H26,-4.045,5.291,6.525,0.0156,-0.0027,0.0087
H27,-3.997,8.015,2.713,0.0011,-0.0008,-0.0017
H28,-7.416,8.427,2.970,0.0093,-0.0063,0.0005
H29,-0.891,5.032,3.450,-0.0078,-0.0177,-0.0156
H30,2.368,2.317,1.578,-0.0070,0.0042,0.0011
H31,4.218,1.295,-2.282,0.0014,-0.0214,-0.0026
H32,7.564,-1.492,-4.136,-0.0054,-0.0019,0.0014

# CCC#Cc1ccccc1

Energy above the relaxed shape: 0.0117 hartree

atom,x (bohr),y (bohr),z (bohr),Fx (hartree/bohr),Fy (hartree/bohr),Fz (hartree/bohr)
C1,-3.173,2.464,-6.255,0.0324,0.0076,0.0434
C2,-4.357,0.950,-4.064,-0.0056,-0.0148,-0.0109
C3,-2.604,0.361,-2.034,0.0096,0.0010,0.0025
C4,-1.023,-0.078,-0.439,0.0072,0.0032,0.0059
C5,0.800,-0.552,1.559,-0.0209,0.0027,-0.0238
C6,3.228,0.451,1.460,0.0126,0.0224,-0.0311
C7,4.983,-0.059,3.316,-0.0413,-0.0330,0.0189
C8,4.241,-1.682,5.350,-0.0068,0.0194,-0.0222
C9,1.780,-2.640,5.490,0.0161,0.0180,-0.0263
C10,0.078,-2.087,3.519,-0.0099,-0.0231,0.0365
H11,-4.556,2.833,-7.633,-0.0136,0.0048,-0.0205
H12,-2.413,4.308,-5.444,-0.0099,-0.0226,-0.0142
H13,-1.549,1.378,-6.985,-0.0093,0.0075,-0.0020
H14,-5.972,1.916,-3.279,-0.0051,0.0074,0.0021
H15,-5.138,-0.859,-4.778,0.0049,0.0082,0.0008
H16,3.728,1.652,-0.241,-0.0057,-0.0158,0.0251
H17,6.821,0.621,3.169,0.0282,0.0113,0.0006
H18,5.592,-2.054,6.781,0.0084,-0.0056,0.0120
H19,1.245,-3.809,7.022,-0.0053,-0.0091,0.0112
H20,-1.831,-2.932,3.677,0.0139,0.0104,-0.0080